Relaxed molecules: computed positions (bohr); atoms in the order of the SMILES, hydrogens last

atom  x (bohr)  y (bohr)  z (bohr)
N1    -4.776    -3.648    2.376
C2    -2.329    -3.793    1.095
C3    -1.705    -1.283    -0.037
C4    0.388     0.014     0.509
C5    1.050     2.520     -0.620
Si6   3.147     1.945     -3.478
C7    2.422     4.248     1.149
O8    3.542     3.565     3.020
H9    -5.289    -5.368    3.032
H10   -4.646    -2.489    3.889
H11   -2.506    -5.197    -0.405
H12   -0.769    -4.389    2.317
H13   -3.099    -0.503    -1.325
H14   1.759     -0.757    1.820
H15   -0.617    3.502     -1.348
H16   5.252     0.295     -2.709
H17   4.153     4.362     -4.448
H18   1.607     0.710     -5.439
H19   2.414     6.263     0.600

Bonds of each atom but hydrogen, with their lengths:
N1: C2 2.766, H9 1.911, H10 1.910
C2: N1 2.766, C3 2.823, H11 2.062, H12 2.069
C3: C2 2.823, C4 2.522, H13 2.052
C4: C3 2.522, C5 2.827, H14 2.048
C5: C4 2.827, Si6 3.591, C7 2.828, H15 2.067
Si6: C5 3.591, H16 2.783, H17 2.792, H18 2.783
C7: C5 2.828, O8 2.285, H19 2.088
O8: C7 2.285

Double bonds: C3=C4, C7=O8

C5 [C@H]: H15, Si6, C7 anticlockwise seen from C4
C3=C4 E: C2 and C5 on opposite sides

SMILES: NC/C=C/[C@H]([SiH3])C=O

atom  x (bohr)  y (bohr)  z (bohr)
C1    -2.381    8.810     -3.422
C2    -0.568    7.260     -2.564
C3    -1.265    4.816     -1.547
C4    0.173     2.930     -0.607
C5    -1.195    0.620     0.264
O6    -3.393    0.571     0.814
O7    0.351     -1.410    0.280
C8    -0.550    -3.653    1.345
C9    0.694     -4.523    3.476
C10   -0.054    -6.813    4.525
C11   -2.017    -8.183    3.442
C12   -3.238    -7.268    1.303
C13   -2.508    -4.984    0.230
S14   3.489     3.111     -0.130
C15   4.794     1.103     -2.448
O16   4.009     2.081     2.316
O17   4.296     5.631     -0.714
H18   -1.924    10.643    -4.195
H19   -4.353    8.275     -3.356
H20   1.394     7.800     -2.606
H21   -3.276    4.409     -1.541
H22   2.207     -3.405    4.270
H23   0.897     -7.516    6.188
H24   -2.595    -9.961    4.266
H25   -4.768    -8.330    0.463
H26   -3.445    -4.238    -1.422
H27   4.276     1.816     -4.303
H28   4.121     -0.810    -2.148
H29   6.830     1.220     -2.177

Bonds of each atom but hydrogen, with their lengths:
C1: C2 2.535, H18 2.041, H19 2.044
C2: C1 2.535, C3 2.737, H20 2.035
C3: C2 2.737, C4 2.551, H21 2.052
C4: C3 2.551, C5 2.822, S14 3.355
C5: C4 2.822, O6 2.266, O7 2.552
O6: C5 2.266
O7: C5 2.552, C8 2.641
C8: O7 2.641, C9 2.616, C13 2.617
C9: C8 2.616, C10 2.628, H22 2.042
C10: C9 2.628, C11 2.627, H23 2.041
C11: C10 2.627, C12 2.627, H24 2.043
C12: C11 2.627, C13 2.627, H25 2.043
C13: C8 2.617, C12 2.627, H26 2.040
S14: C4 3.355, C15 3.333, O16 2.704, O17 2.710
C15: S14 3.333, H27 2.054, H28 2.050, H29 2.057
O16: S14 2.704
O17: S14 2.710

Double bonds: C1=C2, C3=C4, C5=O6, S14=O16, S14=O17
Aromatic bonds: C8:C9, C8:C13, C9:C10, C10:C11, C11:C12, C12:C13

C3=C4 Z: C2 and S14 on the same side

SMILES: C=C/C=C(/C(=O)Oc1ccccc1)S(C)(=O)=O

atom  x (bohr)  y (bohr)  z (bohr)
C1    -4.934    -9.240    -1.495
C2    -4.508    -7.045    -1.031
C3    -4.058    -4.456    -0.485
C4    -1.743    -3.394    -0.546
C5    -1.311    -0.762    0.005
C6    0.992     0.326     -0.059
C7    1.395     2.969     0.499
C8    3.673     4.065     0.449
C9    4.074     6.787     1.030
F10   5.119     8.002     -0.934
F11   5.656     7.085     2.987
F12   1.934     7.995     1.605
H13   -5.294    -11.169   -1.907
H14   -5.685    -3.309    -0.001
H15   -0.123    -4.548    -1.032
H16   -2.944    0.380     0.494
H17   2.629     -0.806    -0.545
H18   -0.245    4.093     0.979
H19   5.372     3.028     -0.016

Bonds of each atom but hydrogen, with their lengths:
C1: C2 2.284, H13 2.005
C2: C1 2.284, C3 2.684
C3: C2 2.684, C4 2.548, H14 2.049
C4: C3 2.548, C5 2.724, H15 2.048
C5: C4 2.724, C6 2.548, H16 2.052
C6: C5 2.548, C7 2.731, H17 2.049
C7: C6 2.731, C8 2.528, H18 2.045
C8: C7 2.528, C9 2.812, H19 2.044
C9: C8 2.812, F10 2.535, F11 2.534, F12 2.524
F10: C9 2.535
F11: C9 2.534
F12: C9 2.524

Double bonds: C3=C4, C5=C6, C7=C8
Triple bond: C1#C2

C3=C4 E: C2 and C5 on opposite sides
C5=C6 E: C4 and C7 on opposite sides
C7=C8 E: C6 and C9 on opposite sides

SMILES: C#C/C=C/C=C/C=C/C(F)(F)F

atom  x (bohr)  y (bohr)  z (bohr)
C1    -0.660    -3.433    -1.239
C2    1.113     -1.644    -1.452
C3    1.093     0.720     -0.024
C4    2.856     2.444     -0.433
O5    4.400     3.970     -0.757
C6    -0.849    1.279     1.980
O7    -3.329    1.552     1.005
H8    -2.287    -3.196    -0.029
H9    -0.508    -5.159    -2.313
H10   2.681     -1.927    -2.736
H11   -0.947    -0.316    3.279
H12   -0.291    2.947     3.059
H13   -3.269    2.762     -0.343

Bonds of each atom but hydrogen, with their lengths:
C1: C2 2.528, H8 2.041, H9 2.039
C2: C1 2.528, C3 2.762, H10 2.046
C3: C2 2.762, C4 2.500, C6 2.846
C4: C3 2.500, O5 2.195
O5: C4 2.195
C6: C3 2.846, O7 2.679, H11 2.059, H12 2.063
O7: C6 2.679, H13 1.812

Double bonds: C1=C2, C3=C4, C4=O5

SMILES: C=CC(=C=O)CO

atom  x (bohr)  y (bohr)  z (bohr)
O1    2.804     4.266     -5.137
B2    1.399     3.262     -3.234
O3    1.702     4.246     -0.866
C4    -0.495    1.020     -3.852
B5    0.374     -1.301    -2.307
C6    -0.360    -1.673    0.531
C7    0.944     -3.408    2.041
C8    0.342     -3.652    4.585
N9    -1.470    -2.315    5.724
C10   -2.745    -0.667    4.296
C11   -2.263    -0.285    1.743
H12   3.887     5.593     -4.538
H13   0.736     3.395     0.409
H14   -0.464    0.709     -5.883
H15   -2.367    1.684     -3.277
H16   1.811     -2.800    -3.193
H17   2.429     -4.557    1.233
H18   1.351     -4.981    5.768
H19   -4.216    0.388     5.246
H20   -3.399    1.067     0.710

Bonds of each atom but hydrogen, with their lengths:
O1: B2 2.570, H12 1.815
B2: O1 2.570, O3 2.582, C4 2.999
O3: B2 2.582, H13 1.812
C4: B2 2.999, B5 2.920, H14 2.055, H15 2.068
B5: C4 2.920, C6 2.955, H16 2.258
C6: B5 2.955, C7 2.644, C11 2.649
C7: C6 2.644, C8 2.626, H17 2.044
C8: C7 2.626, N9 2.524, H18 2.045
N9: C8 2.524, C10 2.526
C10: N9 2.526, C11 2.626, H19 2.044
C11: C6 2.649, C10 2.626, H20 2.046

Aromatic bonds: C6:C7, C6:C11, C7:C8, C8:N9, N9:C10, C10:C11

SMILES: OB(O)CBc1ccncc1

atom  x (bohr)  y (bohr)  z (bohr)
C1    5.816     -3.021    -3.150
C2    4.661     -0.442    -2.549
C3    5.937     1.625     -4.111
C4    4.963     0.124     0.208
C5    3.152     0.486     1.949
C6    0.450     0.392     1.478
N7    -1.113    0.741     3.293
C8    -3.713    0.539     2.759
C9    -4.711    -1.371    1.235
C10   -7.300    -1.497    0.806
C11   -8.912    0.274     1.888
C12   -7.920    2.158     3.436
C13   -5.342    2.276     3.892
H14   5.659     -3.434    -5.163
H15   7.816     -3.046    -2.652
H16   4.878     -4.522    -2.100
H17   2.662     -0.493    -3.045
H18   5.798     1.206     -6.123
H19   5.076     3.461     -3.765
H20   7.936     1.755     -3.626
H21   6.913     0.243     0.839
H22   3.673     0.879     3.886
H23   -0.215    0.040     -0.444
H24   -3.466    -2.783    0.440
H25   -8.058    -2.991    -0.363
H26   -10.923   0.168     1.559
H27   -9.165    3.526     4.304
H28   -4.549    3.709     5.113

Bonds of each atom but hydrogen, with their lengths:
C1: C2 2.889, H14 2.061, H15 2.061, H16 2.058
C2: C1 2.889, C3 2.888, C4 2.831, H17 2.060
C3: C2 2.888, H18 2.060, H19 2.057, H20 2.061
C4: C2 2.831, C5 2.538, H21 2.053
C5: C4 2.538, C6 2.744, H22 2.044
C6: C5 2.744, N7 2.421, H23 2.064
N7: C6 2.421, C8 2.662
C8: N7 2.662, C9 2.639, C13 2.637
C9: C8 2.639, C10 2.627, H24 2.043
C10: C9 2.627, C11 2.628, H25 2.043
C11: C10 2.628, C12 2.632, H26 2.040
C12: C11 2.632, C13 2.621, H27 2.043
C13: C8 2.637, C12 2.621, H28 2.043

Double bonds: C4=C5, C6=N7
Aromatic bonds: C8:C9, C8:C13, C9:C10, C10:C11, C11:C12, C12:C13

C4=C5 Z: C2 and C6 on the same side
C6=N7 E: C5 and C8 on opposite sides

SMILES: CC(C)/C=C\C=N\c1ccccc1

atom  x (bohr)  y (bohr)  z (bohr)
C1    2.154     -5.296    -1.502
N2    1.950     -3.862    0.823
C3    1.822     -1.486    0.836
C4    1.916     0.438     -1.252
C5    -0.597    1.769     -1.480
O6    -2.598    0.825     -0.927
O7    -0.333    4.072     -2.460
C8    -2.647    5.462     -2.683
S9    1.604     -0.020    3.957
C10   -1.399    -1.382    4.766
O11   1.199     2.721     3.489
H12   2.191     -4.163    -3.223
H13   3.864     -6.437    -1.407
H14   0.557     -6.586    -1.593
H15   3.366     1.840     -0.854
H16   2.345     -0.446    -3.060
H17   -3.465    5.746     -0.822
H18   -2.128    7.253     -3.529
H19   -3.979    4.446     -3.871
H20   -2.789    -0.737    3.399
H21   -1.188    -3.425    4.728
H22   -1.843    -0.727    6.662

Bonds of each atom but hydrogen, with their lengths:
C1: N2 2.739, H12 2.061, H13 2.058, H14 2.055
N2: C1 2.739, C3 2.379
C3: N2 2.379, C4 2.841, S9 3.455
C4: C3 2.841, C5 2.853, H15 2.056, H16 2.058
C5: C4 2.853, O6 2.281, O7 2.517
O6: C5 2.281
O7: C5 2.517, C8 2.709
C8: O7 2.709, H17 2.053, H18 2.048, H19 2.054
S9: C3 3.455, C10 3.395, O11 2.810
C10: S9 3.395, H20 2.053, H21 2.054, H22 2.055
O11: S9 2.810

Double bonds: N2=C3, C5=O6, S9=O11

N2=C3 E: C1 and S9 on opposite sides

SMILES: C/N=C(\CC(=O)OC)[S@](C)=O

atom  x (bohr)  y (bohr)  z (bohr)
C1    -9.113    1.527     -4.263
C2    -7.964    2.123     -2.389
C3    -6.534    2.803     -0.119
C4    -4.128    1.288     0.146
C5    -4.484    -1.519    0.306
C6    -1.905    2.493     0.292
C7    0.616     1.351     0.544
C8    2.396     2.461     2.164
C9    4.786     1.451     2.461
C10   5.486     -0.703    1.106
O11   7.873     -1.560    1.523
C12   8.625     -3.740    0.175
C13   3.774     -1.808    -0.553
C14   1.367     -0.771    -0.820
H15   -10.132   1.021     -5.914
H16   -7.736    2.467     1.529
H17   -6.102    4.817     -0.162
H18   -4.885    -2.323    -1.550
H19   -6.108    -1.947    1.502
H20   -2.829    -2.453    1.083
H21   -1.940    4.545     0.268
H22   1.879     4.135     3.218
H23   6.146     2.298     3.727
H24   10.549    -4.133    0.761
H25   8.580     -3.410    -1.861
H26   7.421     -5.351    0.632
H27   4.280     -3.446    -1.656
H28   0.077     -1.615    -2.160

Bonds of each atom but hydrogen, with their lengths:
C1: C2 2.278, H15 2.005
C2: C1 2.278, C3 2.768
C3: C2 2.768, C4 2.856, H16 2.067, H17 2.060
C4: C3 2.856, C5 2.834, C6 2.533
C5: C4 2.834, H18 2.062, H19 2.062, H20 2.053
C6: C4 2.533, C7 2.779, H21 2.052
C7: C6 2.779, C8 2.650, C14 2.632
C8: C7 2.650, C9 2.612, H22 2.045
C9: C8 2.612, C10 2.639, H23 2.042
C10: C9 2.639, O11 2.570, C13 2.628
O11: C10 2.570, C12 2.671
C12: O11 2.671, H24 2.049, H25 2.063, H26 2.062
C13: C10 2.628, C14 2.634, H27 2.039
C14: C7 2.632, C13 2.634, H28 2.043

Double bond: C4=C6
Triple bond: C1#C2
Aromatic bonds: C7:C8, C7:C14, C8:C9, C9:C10, C10:C13, C13:C14

C4=C6 E: C3 and C7 on opposite sides

SMILES: C#CC/C(C)=C/c1ccc(OC)cc1